Geometry, computed (isolated molecules, Å, at the energy minimum)

C#CCc1cc(N)[nH]n1, C6H7N3

16
C6H7N3
H 0.398 -2.514 -0.678
C 0.788 1.402 0.599
H 1.915 2.153 -1.021
H -0.560 -0.101 1.483
H -3.739 -2.383 0.055
H 1.898 2.607 1.772
N 1.083 0.314 -1.354
C -0.243 -1.714 -1.053
N 0.943 2.488 1.468
C 0.048 0.243 0.666
H -0.177 -1.737 -2.140
H 0.350 2.393 2.277
C 0.271 -0.388 -0.578
C -2.744 -2.192 -0.259
N 1.387 1.406 -0.611
C -1.617 -1.977 -0.626

Rotational constants (GHz): 3.936, 0.989, 0.817

C#CCc1cc(OC(C)=O)n[nH]1, C8H8N2O2

20
C8H8N2O2
H 3.868 1.403 2.966
C -2.723 -0.648 -2.585
H 2.444 0.827 3.872
H -4.611 -1.875 -2.839
C -0.873 -0.107 -1.056
H -0.788 -0.128 -3.182
N -1.412 -0.932 -0.139
C 3.069 0.672 2.995
H 0.971 1.104 -0.927
C 0.280 0.407 -0.498
O 1.229 -0.110 1.795
H 3.479 -0.334 3.057
C -1.500 0.130 -2.397
H -2.259 -1.463 -0.237
C 0.320 -0.196 0.775
O 2.421 1.574 0.861
H -1.727 1.190 -2.512
N -0.699 -1.007 1.000
C -3.726 -1.305 -2.706
C 2.237 0.798 1.756

Rotational constants (GHz): 3.651, 0.418, 0.377